Effects of one substituent (computed, gas phase, 298.15 K, ±0.5 kcal/mol)

Bond dissociation enthalpy:

substituent: molecule | product | bond dissociation enthalpy (kcal/mol)
H: CC(=O)OC(=O)CC#N | C[C]=O + N#CCC([O])=O | 92.6
cyano: N#CCC(=O)OC(=O)CC#N | N#CC[C]=O + N#CCC([O])=O | 91.5
propargyl: C#CCCC(=O)OC(=O)CC#N | C#CCC[C]=O + N#CCC([O])=O | 92.6
formyl: N#CCC(=O)OC(=O)CC=O | N#CCC([O])=O + O=[C]CC=O | 92.4
2-thienyl: N#CCC(=O)OC(=O)Cc1cccs1 | N#CCC([O])=O + O=[C]Cc1cccs1 | 93.2
dimethylphosphino: CP(C)CC(=O)OC(=O)CC#N | CP(C)C[C]=O + N#CCC([O])=O | 92.5

substituent: molecule | product | bond dissociation enthalpy (kcal/mol)
aminomethyl: NCCC#CCBr | [C]#CCCN + [CH2]Br | 121.8
hydroxy: OCC#CCBr | [C]#CCO + [CH2]Br | 122.0
vinyl: C=CCC#CCBr | [C]#CCC=C + [CH2]Br | 122.2
hydroxymethyl: OCCC#CCBr | [C]#CCCO + [CH2]Br | 121.8
methoxy: COCC#CCBr | [C]#CCOC + [CH2]Br | 121.8
ethynyl: C#CCC#CCBr | [C]#CCC#C + [CH2]Br | 122.2
phenyl: BrCC#CCc1ccccc1 | [CH2]Br + [C]#CCc1ccccc1 | 121.7
fluoro: FCC#CCBr | [C]#CCF + [CH2]Br | 122.2
tert-butyl: CC(C)(C)CC#CCBr | [C]#CCC(C)(C)C + [CH2]Br | 122.2
carbamoyl: NC(=O)CC#CCBr | [C]#CCC(N)=O + [CH2]Br | 122.8
H: CC#CCBr | [C]#CC + [CH2]Br | 121.8
mercapto: SCC#CCBr | [C]#CCS + [CH2]Br | 122.1
bromo: BrCC#CCBr | [CH2]Br + [C]#CCBr | 122.6
methoxycarbonyl: COC(=O)CC#CCBr | [C]#CCC(=O)OC + [CH2]Br | 122.5
ethyl: CCCC#CCBr | [C]#CCCC + [CH2]Br | 122.0
formyl: O=CCC#CCBr | [C]#CCC=O + [CH2]Br | 122.2
amino: NCC#CCBr | [C]#CCN + [CH2]Br | 121.4
dimethylamino: CN(C)CC#CCBr | [C]#CCN(C)C + [CH2]Br | 121.2
acetoxy: CC(=O)OCC#CCBr | [C]#CCOC(C)=O + [CH2]Br | 122.4
benzyl: BrCC#CCCc1ccccc1 | [CH2]Br + [C]#CCCc1ccccc1 | 122.5

Proton affinity:

substituent: molecule | product | proton affinity (kcal/mol)
cyclopropyl: CP(C)CSSCC1CC1 | CP(C)C[SH+]SCC1CC1 | 200.4
silyl: CP(C)CSSC[SiH3] | CP(C)C[SH+]SC[SiH3] | 196.9
cyano: CP(C)CSSCC#N | CP(C)C[SH+]SCC#N | 189.8
methylsulfonyl: CP(C)CSSCS(C)(=O)=O | CP(C)C[SH+]SCS(C)(=O)=O | 196.4
H: CSSCP(C)C | CS[SH+]CP(C)C | 196.7
tert-butyl: CP(C)CSSCC(C)(C)C | CP(C)C[SH+]SCC(C)(C)C | 201.4